## Isomers, computed (isolated molecules, 298.15 K, machine-learned potential, ±0.013 eV)

### C16H13N3O

isomer	enthalpy above the lowest of these (eV)
CO/C(=C\c1ccc2ccncc2c1)c1cccnn1	0.000
CO/C(=C/c1ccc2ccncc2c1)c1cccnn1	0.075

### C16H23NO2S

isomer	enthalpy above the lowest of these (eV)
CC(=O)N[C@H]1CC[C@@H]2CCC[C@]2(COc2ccsc2)C1	0.000
CC(=O)N[C@H]1CC[C@H]2CCC[C@@]2(COc2ccsc2)C1	0.011
CC(=O)N[C@H]1CC[C@@H]2CCC[C@@]2(COc2ccsc2)C1	0.032
CC(=O)N[C@H]1CC[C@H]2CCC[C@]2(COc2ccsc2)C1	0.173

### C6H6BN7O3

isomer	enthalpy above the lowest of these (eV)
Nc1ncc(/N=N/c2nc(B(O)O)co2)nn1	0.000
Nc1ncc(/N=N\c2nc(B(O)O)co2)nn1	0.397

### C10H19F3N4O2S

isomer	enthalpy above the lowest of these (eV)
CSCNC[C@H]1[C@H](NN)[C@@H](/C=N\O)C[C@H]1OC(F)(F)F	0.000
CSCNC[C@H]1[C@H](NN)[C@@H](/C=N/O)C[C@H]1OC(F)(F)F	0.069
CSCNC[C@H]1[C@H](NN)[C@H](/C=N\O)C[C@@H]1OC(F)(F)F	0.122
CSCNC[C@H]1[C@H](NN)[C@H](/C=N/O)C[C@@H]1OC(F)(F)F	0.152